## Computed proton affinities (gas phase, 298.15 K, ±0.5 kcal/mol)

### COC(=O)C=CC=CC(F)(F)F

| ion formed | atom | proton affinity (kcal/mol) |
| --- | --- | --- |
| COC(=[OH+])C=CC=CC(F)(F)F | O | 197.2 |
| C[OH+]C(=O)C=CC=CC(F)(F)F | O | 176.6 |

### c1ccc2c3c([nH]c2c1)CCN3

| ion formed | atom | proton affinity (kcal/mol) |
| --- | --- | --- |
| c1ccc2c3c([nH]c2c1)CC[NH2+]3 | N | 227.0 |

### C=C(C)CC(=O)Oc1ccccc1

| ion formed | atom | proton affinity (kcal/mol) |
| --- | --- | --- |
| C=C(C)CC(=[OH+])Oc1ccccc1 | O | 204.3 |